Conformers, computed (isolated molecules, atoms numbered as in the SMILES, hydrogens last, ±0.004 eV)

CC(C)(C)c1cccc2c3c(ccc12)CCC3

| conformer | shape | relative energy (eV) |
| --- | --- | --- |
| 1 | C1-C2-C5-C6 118° | 0.000 |
| 2 | C1-C2-C5-C6 179° | 0.206 |

CS(=O)(=O)C[C@H](Br)CCl

| conformer | shape | relative energy (eV) |
| --- | --- | --- |
| 1 | C1-S2-C5-C6 174°; S2-C5-C6-Br7 -165°; C5-C6-C8-Cl9 57° | 0.000 |
| 2 | C1-S2-C5-C6 -96°; S2-C5-C6-Br7 -171°; C5-C6-C8-Cl9 54° | 0.000 |
| 3 | C1-S2-C5-C6 83°; S2-C5-C6-Br7 -81°; C5-C6-C8-Cl9 55° | 0.021 |
| 4 | C1-S2-C5-C6 166°; S2-C5-C6-Br7 -171°; C5-C6-C8-Cl9 -176° | 0.046 |
| 5 | C1-S2-C5-C6 74°; S2-C5-C6-Br7 -157°; C5-C6-C8-Cl9 -173° | 0.058 |

17
CS(=O)(=O)C[C@H](Br)CCl conformer 1, 0.000 eV
C -2.07 -1.33 -0.97
S -1.25 -0.20 0.12
O -1.94 1.06 0.06
O -1.07 -0.85 1.38
C 0.34 0.02 -0.66
C 1.14 1.09 0.06
Br 2.63 1.61 -1.09
C 1.66 0.69 1.43
Cl 2.66 -0.78 1.39
H -3.04 -1.52 -0.51
H -1.49 -2.25 -1.02
H -2.19 -0.87 -1.94
H 0.14 0.33 -1.68
H 0.86 -0.94 -0.66
H 0.55 1.99 0.17
H 0.81 0.47 2.08
H 2.26 1.48 1.85

17
CS(=O)(=O)C[C@H](Br)CCl conformer 2, 0.000 eV
C 1.38 -1.58 0.30
S 1.40 -0.10 -0.66
O 0.73 -0.36 -1.91
O 2.73 0.41 -0.65
C 0.39 1.07 0.26
C -1.05 1.12 -0.21
Br -1.92 2.61 0.70
C -1.87 -0.14 -0.03
Cl -1.87 -0.73 1.65
H 1.96 -2.30 -0.28
H 1.86 -1.39 1.25
H 0.36 -1.93 0.43
H 0.46 0.82 1.32
H 0.88 2.02 0.09
H -1.08 1.38 -1.27
H -2.90 0.04 -0.31
H -1.46 -0.93 -0.66

17
CS(=O)(=O)C[C@H](Br)CCl conformer 3, 0.021 eV
C -2.28 -0.02 -1.02
S -1.03 1.16 -0.65
O -0.24 1.37 -1.83
O -1.66 2.27 0.00
C 0.03 0.41 0.58
C 1.10 -0.51 0.02
Br 0.39 -2.28 -0.37
C 2.29 -0.64 0.95
Cl 1.84 -1.17 2.59
H -2.83 -0.25 -0.11
H -2.93 0.49 -1.73
H -1.84 -0.90 -1.47
H 0.50 1.28 1.03
H -0.58 -0.07 1.34
H 1.45 -0.13 -0.93
H 2.77 0.34 1.05
H 3.01 -1.35 0.56

17
CS(=O)(=O)C[C@H](Br)CCl conformer 4, 0.046 eV
C -1.51 2.19 0.29
S -0.08 1.25 -0.15
O 0.14 1.40 -1.56
O 0.96 1.58 0.78
C -0.60 -0.43 0.15
C 0.36 -1.43 -0.49
Br -0.48 -3.19 -0.33
C 1.72 -1.44 0.17
Cl 2.84 -2.53 -0.67
H -2.33 1.93 -0.38
H -1.77 1.99 1.33
H -1.23 3.23 0.17
H -1.59 -0.53 -0.31
H -0.68 -0.58 1.22
H 0.44 -1.25 -1.56
H 2.15 -0.44 0.13
H 1.65 -1.76 1.20

CC(=O)C[C@H](N)CC(C)C

| conformer | shape | relative energy (eV) |
| --- | --- | --- |
| 1 | C1-C2-C4-C5 178°; C2-C4-C5-N6 -65°; C4-C5-N6-H17 -176°; C4-C5-C7-C8 180°; C5-C7-C8-C9 179° | 0.000 |
| 2 | C1-C2-C4-C5 171°; C2-C4-C5-N6 -62°; C4-C5-N6-H17 -171°; C4-C5-C7-C8 -60°; C5-C7-C8-C9 -57° | 0.020 |
| 3 | C1-C2-C4-C5 177°; C2-C4-C5-N6 61°; C4-C5-N6-H17 -72°; C4-C5-C7-C8 -177°; C5-C7-C8-C9 -177°; hydrogen bond N6-H···O3 2.27 Å | 0.065 |
| 4 | C1-C2-C4-C5 -167°; C2-C4-C5-N6 -170°; C4-C5-N6-H17 180°; C4-C5-C7-C8 -180°; C5-C7-C8-C9 180° | 0.075 |
| 5 | C1-C2-C4-C5 -48°; C2-C4-C5-N6 -53°; C4-C5-N6-H17 -179°; C4-C5-C7-C8 -179°; C5-C7-C8-C9 -178° | 0.076 |

COC(=O)c1cc(/C=N/O)ccc1N(C=O)C(F)F

| conformer | shape | relative energy (eV) |
| --- | --- | --- |
| 1 | C1-O2-C3-O4 4°; O2-C3-C5-C6 -153°; C6-C7-C8-N9 178°; C8-N9-O10-H25 -180°; C12-C13-N14-C15 103° | 0.000 |
| 2 | C1-O2-C3-O4 0°; O2-C3-C5-C6 31°; C6-C7-C8-N9 179°; C8-N9-O10-H25 180°; C12-C13-N14-C15 106° | 0.006 |
| 3 | C1-O2-C3-O4 -4°; O2-C3-C5-C6 148°; C6-C7-C8-N9 -2°; C8-N9-O10-H25 -180°; C12-C13-N14-C15 -100° | 0.020 |
| 4 | C1-O2-C3-O4 -3°; O2-C3-C5-C6 38°; C6-C7-C8-N9 177°; C8-N9-O10-H25 180°; C12-C13-N14-C15 -124° | 0.092 |
| 5 | C1-O2-C3-O4 -2°; O2-C3-C5-C6 38°; C6-C7-C8-N9 1°; C8-N9-O10-H25 180°; C12-C13-N14-C15 -123° | 0.099 |